Vibrations of CN(C)[C@@H]1CCC[C@@H](NC(=O)CCC[C@@H]2CCCCCCN2)[C@H]1N, C19H38N4O, calculated (isolated molecules, harmonic)

Frequencies (harmonic, cm-1): 7, 17, 22, 42, 56, 62, 73, 96, 105, 128, 145, 183, 193, 198, 219, 222, 242, 246, 252, 257, 276, 279, 292, 295, 299, 320, 334, 344, 371, 379, 406, 427, 433, 449, 473, 480, 489, 502, 542, 557, 594, 600, 652, 669, 689, 755, 768, 784, 796, 802, 831, 833, 840, 851, 875, 884, 898, 906, 916, 927, 931, 957, 980, 992, 1015, 1017, 1037, 1048, 1055, 1061, 1064, 1074, 1089, 1095, 1098, 1113, 1122, 1126, 1137, 1141, 1150, 1174, 1176, 1183, 1188, 1191, 1202, 1226, 1227, 1230, 1238, 1259, 1268, 1278, 1294, 1295, 1302, 1310, 1314, 1324, 1326, 1336, 1340, 1351, 1364, 1367, 1368, 1372, 1379, 1383, 1389, 1391, 1396, 1400, 1402, 1406, 1414, 1417, 1420, 1440, 1448, 1470, 1473, 1478, 1481, 1487, 1488, 1491, 1491, 1493, 1495, 1498, 1501, 1505, 1508, 1512, 1515, 1523, 1526, 1548, 1646, 1731, 2926, 2938, 2952, 2958, 2962, 2996, 3000, 3006, 3008, 3026, 3028, 3031, 3032, 3039, 3041, 3043, 3051, 3055, 3056, 3065, 3066, 3072, 3074, 3075, 3076, 3079, 3079, 3084, 3086, 3090, 3099, 3114, 3118, 3130, 3508, 3521, 3605, 3649
Zero-point energy: 359.2 kcal/mol
Entropy at 298.15 K (vibrations below 60 cm^-1 counted as 60): 703.6 J/(mol K)
Rotational constants (GHz): 0.655, 0.073, 0.070